# Geometry, calculated (gas phase, Å, at the energy minimum)

43
C12H23F3N2OSSi
C -1.1672 -2.5112 -1.9641
H -3.2223 0.7017 -0.8124
F 2.8803 -2.4164 2.6694
O -0.9877 2.7189 1.7858
H -3.6740 -0.6647 -1.8239
H -0.4322 -3.2230 -1.5911
F 2.9710 -0.2665 2.5815
H -1.6181 -2.6416 1.3191
C 2.3133 1.5896 -2.6929
H -2.0826 -3.0591 -2.1967
H 0.3234 -2.1536 2.4505
Si -1.5603 -1.1875 -0.7056
S 1.2448 -1.5881 0.2935
C 0.0934 0.7634 0.8583
H 3.2451 2.1345 -2.5497
C 0.8906 -1.3127 2.0527
C 1.6498 2.1195 -0.4615
H -0.1503 0.9643 -2.0313
C -2.8313 -0.0542 -1.4912
H 1.5772 2.2726 -3.1461
H 0.8111 -0.4866 -2.3178
C -2.3218 -1.9895 0.8013
N 1.2956 1.6115 0.8443
H -3.1582 -2.6098 0.4726
C 0.6306 0.3128 -1.5966
H 2.4958 0.7729 -3.3894
C 0.0813 -0.0113 2.1798
C 2.1699 -1.3027 2.8616
H -0.7956 -2.0914 -2.8998
C -1.1095 1.7127 0.8076
F 1.8874 -1.2310 4.1698
H -0.0406 2.9132 1.8168
H 2.5699 2.6954 -0.3699
H 2.0832 1.0881 1.2041
H 0.4648 0.6169 2.9826
C 0.0829 -0.2809 -0.2898
N 1.8643 1.0539 -1.4231
H -2.4358 0.4543 -2.3712
H -2.7173 -1.2650 1.5133
H -1.2109 2.1495 -0.1920
H 0.8576 2.8063 -0.8044
H -2.0237 1.1592 1.0201
H -0.9442 -0.2644 2.4357

Structure: CN1CN[C@]2(CO)C[C@H](C(F)(F)F)S[C@]2([Si](C)(C)C)C1

43
C12H23F3N2OSSi
C 2.4172 -2.2630 -0.0845
C -0.6919 -1.3082 -1.0032
C -0.7427 0.9124 0.2644
C 0.3652 -2.2862 2.1174
H -1.5309 1.8017 -1.4050
H -0.2569 -1.7442 2.8282
C -2.5669 0.1098 -1.1732
H 0.2682 2.7501 -1.7450
C 0.1465 2.1483 0.3474
H 2.9598 0.6567 1.3330
H 1.7990 0.5884 2.6667
H 1.0905 -2.8661 2.6929
F 2.7819 3.1647 -2.0493
H -0.0333 -1.9709 -1.5671
H 1.8518 -3.0126 -0.6396
S 1.2710 0.5721 -1.5055
H -1.1953 -1.9297 -0.2399
F 1.7787 4.3879 -0.5845
H 3.0682 -0.6199 2.5437
H 0.8723 2.0163 1.1476
H -2.6825 1.8887 1.2238
N -1.6746 -0.7564 -1.9166
H 3.0148 -1.6892 -0.7920
H -3.3483 0.4689 -1.8420
O -2.2407 1.6100 2.0370
H -1.8639 -0.3768 1.5976
C -1.3548 0.5926 1.6318
H -0.2676 -2.9984 1.5868
H -2.9439 -2.4668 -1.8542
H -3.0555 -0.4349 -0.3481
Si 1.3119 -1.1652 0.9487
F 2.9809 2.7189 0.0474
H -3.1401 -1.3928 -3.2559
H 3.1021 -2.7979 0.5766
H -0.4440 3.0377 0.5605
C 2.3729 -0.0121 1.9601
C 0.8824 2.2660 -0.9837
N -1.8683 1.2514 -0.6259
C 2.1218 3.1268 -0.8878
H -0.5677 0.5275 2.3823
C 0.1470 -0.2431 -0.2787
H -1.7229 -2.4411 -3.1422
C -2.4110 -1.8214 -2.5699

Structure: CN1CN[C@]2(CO)C[C@@H](C(F)(F)F)S[C@]2([Si](C)(C)C)C1